Reaction energies, computed (isolated molecules, 298.15 K, ±3 kJ/mol)

reaction: reaction enthalpy (kJ/mol) | Gibbs energy of reaction (kJ/mol)
C=CC(NC=CC(C)=O)C(N)=O + bromine, BrBr = C=CC(NC(Br)C(Br)C(C)=O)C(N)=O: -74.7 | -26.3
C=CC(NC=CC(C)=O)C(N)=O + water, O = C=CC(NC(O)CC(C)=O)C(N)=O: -4.2 | 45.8
C=CC(NC=CC(C)=O)C(N)=O + hydrogen bromide, Br = CC(=O)C=CNC(CCBr)C(N)=O: -57.5 | -11.4
C=CC(NC=CC(C)=O)C(N)=O + 1,3-butadiene, C=CC=C = C=CC(NC1CC=CCC1C(C)=O)C(N)=O: -109.8 | -43.2
C=CC(NC=CC(C)=O)C(N)=O + methane, C = ethylene, C=C + CC(=O)C=CNC(C)C(N)=O: 16.1 | 11.3
C=CC(NC=CC(C)=O)C(N)=O + hydrogen chloride, Cl = CC(=O)C=CNC(CCCl)C(N)=O: -60.5 | -17.1
C=CC(NC=CC(C)=O)C(N)=O + hydrogen, [H][H] = C=CC(NC=CC(C)O)C(N)=O: -12.3 | 26.4
C=CC(NC=CC(C)=O)C(N)=O + hydrogen cyanide, C#N = C=CC(NC=CC(C)(O)C#N)C(N)=O: -5.7 | 42.3
NCCC(O)CC=O + hydrogen cyanide, C#N = N#CC(O)CC(O)CCN: -68.3 | -16.9
NCCC(O)CC=O + water, O = NCCC(O)CC(O)O: -36.7 | 12.9
NCCC(O)CC=O + methanol, CO = COC(O)CC(O)CCN: -44.3 | 11.3
NCCC(O)CC=O + chlorine, ClCl = NC(Cl)CC(O)CC=O + hydrogen chloride, Cl: -151.2 | -146.5
NCCC(O)CC=O + hydrogen peroxide, OO = NCCC(O)CC(=O)O + water, O: -378.7 | -368.3
NCCC(O)CC=O = NCCC(=O)CC=O + hydrogen, [H][H]: 70.4 | 33.6
NCCC(O)CC=O + chlorine, ClCl = NCCC(O)C(Cl)C=O + hydrogen chloride, Cl: -116.8 | -113.1
NCCC(O)CC=O + methane, C = CC(O)CCN + acetaldehyde, CC=O: 8.4 | 0.5
CSc1cccc(C(=O)OCC(C)=O)c1 + hydrogen cyanide, C#N = CSc1cccc(C(=O)OCC(C)(O)C#N)c1: -52.2 | -0.8
CSc1cccc(C(=O)OCC(C)=O)c1 + chlorine, ClCl = CSc1cccc(C(=O)OCC(=O)CCl)c1 + hydrogen chloride, Cl: -101.4 | -97.8
CSc1cccc(C(=O)OCC(C)=O)c1 + chlorine, ClCl = CSc1cc(Cl)cc(C(=O)OCC(C)=O)c1 + hydrogen chloride, Cl: -120.6 | -118.6
CSc1cccc(C(=O)OCC(C)=O)c1 + hydrogen peroxide, OO = CC(=O)COC(=O)c1cccc(S(C)=O)c1 + water, O: -210.5 | -204.9
CSc1cccc(C(=O)OCC(C)=O)c1 + chlorine, ClCl = CSc1ccc(Cl)c(C(=O)OCC(C)=O)c1 + hydrogen chloride, Cl: -103.0 | -101.5
CSc1cccc(C(=O)OCC(C)=O)c1 + methanol, CO = COC(C)(O)COC(=O)c1cccc(SC)c1: -46.3 | 12.4
CSc1cccc(C(=O)OCC(C)=O)c1 + hydrogen, [H][H] = CSc1cccc(C(=O)OCC(C)O)c1: -69.0 | -30.1
CSc1cccc(C(=O)OCC(C)=O)c1 + nitric acid, O[N+](=O)[O-] = CSc1cc(C(=O)OCC(C)=O)ccc1[N+](=O)[O-] + water, O: -100.0 | -94.9
CCCC=C=CC1CC1 + hydrogen chloride, Cl = CCCCC(Cl)=CC1CC1: -117.0 | -70.1
CCCC=C=CC1CC1 + bromine, BrBr = CCCC=C(Br)C(Br)C1CC1: -166.7 | -116.0
CCCC=C=CC1CC1 + hydrogen, [H][H] = CCCC=C=CCCC: -148.4 | -115.0
CCCC=C=CC1CC1 + hydrogen, [H][H] = CCCCC=CC1CC1: -157.3 | -118.6
CCCC=C=CC1CC1 + hydrogen bromide, Br = CCCC=C(Br)CC1CC1: -117.0 | -68.6
CCCC=C=CC1CC1 + hydrogen, [H][H] = CCCC=CCC1CC1: -162.4 | -125.0
CCCC=C=CC1CC1 + 1,3-butadiene, C=CC=C = CCCC1CC=CCC1=CC1CC1: -207.4 | -141.5
CCCC=C=CC1CC1 + hydrogen chloride, Cl = CCCC=CC(Cl)C1CC1: -109.0 | -61.9